## Calculated bonds broken and formed (isolated molecules, 298.15 K, bond dissociation enthalpies in kcal/mol, ±0.5 kcal/mol)

CCc1nc(C=O)co1 + methane, C -> CC(C)c1nc(C=O)co1 + hydrogen, [H][H]: ΔH 11.2 kcal/mol
  broken: C-H in CCc1nc(C=O)co1 87.3, C-H in methane, C 104.7
  formed: C-C in CC(C)c1nc(C=O)co1 76.7, H-H in hydrogen, [H][H] 104.1